## Reaction energies (calculated, gas phase, 298.15 K, ±0.8 kcal/mol)

| reaction | reaction enthalpy (kcal/mol) | Gibbs energy of reaction (kcal/mol) |
| --- | --- | --- |
| C#CN1CCC(N(C)C)C(Cl)C1=O + hydrogen chloride, Cl ⇌ C#CN1CCC(N(C)C)CC1=O + chlorine, ClCl | 25.2 | 24.2 |
| C#CN1C(=O)CC(N(C)C)CC1Cl + hydrogen chloride, Cl ⇌ C#CN1CCC(N(C)C)CC1=O + chlorine, ClCl | 30.6 | 29.8 |
| C=CN1CCC(N(C)C)CC1=O ⇌ C#CN1CCC(N(C)C)CC1=O + hydrogen, [H][H] | 51.0 | 41.7 |
| C#CN1CCC(OC(C)=O)C(Cl)C1=O + hydrogen chloride, Cl ⇌ C#CN1CCC(OC(C)=O)CC1=O + chlorine, ClCl | 25.3 | 24.6 |
| C#CN1CCC(O)CC1=O + acetic acid, CC(=O)O ⇌ C#CN1CCC(OC(C)=O)CC1=O + water, O | -3.7 | -2.1 |
| C=CN1CCC(OC(C)=O)CC1=O ⇌ C#CN1CCC(OC(C)=O)CC1=O + hydrogen, [H][H] | 50.8 | 41.4 |
| C#CN1CCC(OC=O)CC1=O + ethane, CC ⇌ C#CN1CCC(OC(C)=O)CC1=O + methane, C | -11.0 | -10.5 |
| C#CN1CCC(Cl)(SC)CC1=O + hydrogen chloride, Cl ⇌ C#CN1CCC(SC)CC1=O + chlorine, ClCl | 30.7 | 29.4 |
| C#CN1CC(Cl)C(SC)CC1=O + hydrogen chloride, Cl ⇌ C#CN1CCC(SC)CC1=O + chlorine, ClCl | 28.0 | 27.2 |
| C=CN1CCC(SC)CC1=O ⇌ C#CN1CCC(SC)CC1=O + hydrogen, [H][H] | 51.0 | 41.6 |
| C#CN1CCC(S(C)=O)CC1=O + water, O ⇌ C#CN1CCC(SC)CC1=O + hydrogen peroxide, OO | 52.0 | 50.4 |
| C#CN1CCC(Cl)([N+](=O)[O-])CC1=O + hydrogen chloride, Cl ⇌ C#CN1CCC([N+](=O)[O-])CC1=O + chlorine, ClCl | 25.5 | 24.7 |
| C=CN1CCC([N+](=O)[O-])CC1=O ⇌ C#CN1CCC([N+](=O)[O-])CC1=O + hydrogen, [H][H] | 51.3 | 41.9 |
| C#CN1CC(Cl)C([N+](=O)[O-])CC1=O + hydrogen chloride, Cl ⇌ C#CN1CCC([N+](=O)[O-])CC1=O + chlorine, ClCl | 26.6 | 26.3 |
| C#CN1CCC(N)CC1=O + 2 water, O ⇌ C#CN1CCC([N+](=O)[O-])CC1=O + 3 hydrogen, [H][H] | 105.3 | 102.0 |
| C#CN1CCC(c2cccc(Cl)c2)CC1=O + hydrogen chloride, Cl ⇌ C#CN1CCC(c2ccccc2)CC1=O + chlorine, ClCl | 29.1 | 29.0 |
| C=CN1CCC(c2ccccc2)CC1=O ⇌ C#CN1CCC(c2ccccc2)CC1=O + hydrogen, [H][H] | 50.9 | 41.4 |
| C#CN1CCC(c2ccc(Cl)cc2)CC1=O + hydrogen chloride, Cl ⇌ C#CN1CCC(c2ccccc2)CC1=O + chlorine, ClCl | 29.2 | 28.6 |
| C#CN1CCC(c2ccccc2)C(Cl)C1=O + hydrogen chloride, Cl ⇌ C#CN1CCC(c2ccccc2)CC1=O + chlorine, ClCl | 26.2 | 25.5 |
| CC(C)(C)N1CCC(C2CC=CCC2)CC1=O ⇌ C=CC1CCN(C(C)(C)C)C(=O)C1 + 1,3-butadiene, C=CC=C | 38.8 | 24.2 |
| CC(C)(C)N1CCC(C(Br)CBr)CC1=O ⇌ C=CC1CCN(C(C)(C)C)C(=O)C1 + bromine, BrBr | 29.3 | 17.8 |
| CC(O)C1CCN(C(C)(C)C)C(=O)C1 ⇌ C=CC1CCN(C(C)(C)C)C(=O)C1 + water, O | 11.9 | 1.1 |
| CC(Br)C1CCN(C(C)(C)C)C(=O)C1 ⇌ C=CC1CCN(C(C)(C)C)C(=O)C1 + hydrogen bromide, Br | 19.1 | 8.4 |
| CC(Br)C1CCN(C(C)C)C(=O)C1 ⇌ C=CC1CCN(C(C)C)C(=O)C1 + hydrogen bromide, Br | 19.3 | 8.7 |
| C=CC1CC(=O)N(C(C)C)CC1Cl + hydrogen chloride, Cl ⇌ C=CC1CCN(C(C)C)C(=O)C1 + chlorine, ClCl | 30.3 | 30.3 |
| CC(Cl)C1CCN(C(C)C)C(=O)C1 ⇌ C=CC1CCN(C(C)C)C(=O)C1 + hydrogen chloride, Cl | 17.5 | 7.1 |
| C=CC1CCN(C(C)CCl)C(=O)C1 + hydrogen chloride, Cl ⇌ C=CC1CCN(C(C)C)C(=O)C1 + chlorine, ClCl | 28.8 | 28.2 |
| CC(Br)C1CCN(C(N)=O)C(=O)C1 ⇌ C=CC1CCN(C(N)=O)C(=O)C1 + hydrogen bromide, Br | 19.3 | 8.0 |
| CCC1CCN(C(N)=O)C(=O)C1 ⇌ C=CC1CCN(C(N)=O)C(=O)C1 + hydrogen, [H][H] | 30.4 | 21.7 |
| NC(=O)N1CCC(C2CC=CCC2)CC1=O ⇌ C=CC1CCN(C(N)=O)C(=O)C1 + 1,3-butadiene, C=CC=C | 39.1 | 23.9 |
| C=CC1CCN(C(N)=O)C(=O)C1Cl + hydrogen chloride, Cl ⇌ C=CC1CCN(C(N)=O)C(=O)C1 + chlorine, ClCl | 25.8 | 24.5 |
| C=CN1CCC(CCBr)CC1=O ⇌ C=CC1CCN(C=C)C(=O)C1 + hydrogen bromide, Br | 17.1 | 5.8 |
| C=CC1CCN(C(Br)CBr)C(=O)C1 ⇌ C=CC1CCN(C=C)C(=O)C1 + bromine, BrBr | 27.1 | 15.4 |
| C=CN1CCC(C2CC=CCC2)CC1=O ⇌ C=CC1CCN(C=C)C(=O)C1 + 1,3-butadiene, C=CC=C | 38.9 | 23.8 |
| C=CC1CCN(C2CC=CCC2)C(=O)C1 ⇌ C=CC1CCN(C=C)C(=O)C1 + 1,3-butadiene, C=CC=C | 35.9 | 20.6 |
| ethylene, C=C + CC1CCN(C=O)C(=O)C1 ⇌ C=CC1CCN(C=O)C(=O)C1 + methane, C | -4.2 | -2.9 |
| O=CN1CCC(CCCl)CC1=O ⇌ C=CC1CCN(C=O)C(=O)C1 + hydrogen chloride, Cl | 14.9 | 4.4 |
| CC(O)C1CCN(C=O)C(=O)C1 ⇌ C=CC1CCN(C=O)C(=O)C1 + water, O | 12.3 | 1.6 |
| O=CN1CCC(C(Br)CBr)CC1=O ⇌ C=CC1CCN(C=O)C(=O)C1 + bromine, BrBr | 29.4 | 17.9 |
| C=CC1CC(=O)N(CN)CC1Cl + hydrogen chloride, Cl ⇌ C=CC1CCN(CN)C(=O)C1 + chlorine, ClCl | 30.1 | 29.2 |
| NCN1CCC(CCCl)CC1=O ⇌ C=CC1CCN(CN)C(=O)C1 + hydrogen chloride, Cl | 14.6 | 3.4 |
| NCN1CCC(C(Br)CBr)CC1=O ⇌ C=CC1CCN(CN)C(=O)C1 + bromine, BrBr | 28.3 | 15.5 |
| NCN1CCC(C2CC=CCC2)CC1=O ⇌ C=CC1CCN(CN)C(=O)C1 + 1,3-butadiene, C=CC=C | 38.6 | 23.3 |
| CCC1CCN(Cc2ccccc2)C(=O)C1 ⇌ C=CC1CCN(Cc2ccccc2)C(=O)C1 + hydrogen, [H][H] | 30.0 | 21.9 |
| O=C1CC(CCBr)CCN1Cc1ccccc1 ⇌ C=CC1CCN(Cc2ccccc2)C(=O)C1 + hydrogen bromide, Br | 16.8 | 6.1 |
| C=CC1CCN(C)C(=O)C1 + toluene, Cc1ccccc1 ⇌ C=CC1CCN(Cc2ccccc2)C(=O)C1 + methane, C | -5.3 | -1.2 |
| CC(Cl)C1CCN(Cc2ccccc2)C(=O)C1 ⇌ C=CC1CCN(Cc2ccccc2)C(=O)C1 + hydrogen chloride, Cl | 17.2 | 6.3 |